Molecules heated until they break, 1.5 ps at each temperature, computed:

| SMILES | first breaks at (K) | bonds broken | pieces |
| --- | --- | --- | --- |
| CC12CC(NNCl)(C1)C2 | 2500 | Cl–N and N–H | C6H10N2 and HCl |
| O=C(O)c1ccc([SiH2]NC(=O)C(C(=O)N[SiH2]c2ccc(C(=O)O)cc2)C(=O)N[SiH2]c2ccc(C(=O)O)cc2)cc1 | 4000 | C=O, 2 C~C, 2 C–C, C–H, C–Si, 3 N–H and O–H | C9H12N2O2Si2, C8H7NO3Si, C7H6O2 and CO2 (carbon dioxide) |
| CC(C)(/N=N/NCl)C1CC12CC2C(C)(C)C12CC(S)(C1)C2 | 1800 | C–C, C–N and N–N | C16H25S, HNCl and N2 |
| CC(C)(C#CC1CCCCC1)C(C)(C)C1C(F)C(OO)C1NN/N=N/C12CC(P)(C1)C2 | 3200 | 6 C–C, C–H, C–N, C–P, 2 N–N, O–O and P–H | C10H14, C5H9N, C5H8P, C2H2FO, CH3 and 3 other small pieces |
| NSC(=O)C1CC12CC2C(=O)SN | 3200 | 3 C–C | C4H5NOS and C3H5NOS |
| O=C(NCC(F)(F)F)c1csc(C(=O)NCC(F)(F)F)c1C(=O)NCC(F)(F)F | 4000 | C~S, 4 C–C, C–F, 2 C–H, 2 C–N and 2 N–H | C3H2F3NO, C2H2F3N, C4H2S, CHF2, CHN and 4 other small pieces |
| O=C(O)SNC(=O)c1ccc(C(c2ccc(C(=O)NSC(=O)O)cc2)(c2ccc(C(=O)NSC(=O)O)cc2)c2ccc(C(=O)NSC(=O)O)cc2)cc1 | 3200 | C=O, C–O, 2 C–S and O–H | C31H22N4O8S4, 2 CO and 2 HO |
| O=C(OP)C12CC3CC(C(=O)OP)(C1)CC(C(=O)OP)(C3)C2 | 3200 | 2 C–C, C–H and O–P | C12H16O4P2, CO2, H2P and H |
| BNCc1c(NC(F)(F)F)ccc2ccccc12 | 4000 | C–N | C11H12BN2 and CF3 |
| Brc1cc2ccc3c(Br)cc(Br)c4ccc(c1Br)c2c34 | none up to 4000 | none | C16H6Br4 |
| CC(C)(O)BNC(=O)[PH]1=N[PH](C(=O)NBC(C)(C)O)=N[PH](C(=O)NBC(C)(C)O)=N1 | 2500 | B–C, C–H and C–O | C9H24B3N6O6P3 and C3H6 |
| PP[SiH2]c1ccc2c(c1)C1c3ccccc3C2([SiH2]PP)c2ccccc21 | 3200 | P–P and P–Si | C20H19P2Si2, H2P and HP |

---

| SMILES | first breaks at (K) | bonds broken | pieces |
| --- | --- | --- | --- |
| NCc1cc(CN)c(CN)c(CN)c1CN | 4000 | 2 C–C and N–H | C9H12N3, 2 CH4N and H |
| BrC=CB1N(C=CBr)B(C=CBr)N(C=CBr)B(C=CBr)N1C=CBr | 4000 | 2 Br–C, B–C and C–N | C8H8B3Br4N3, 2 C2H2 and 2 Br |
| C1CC1C1C(C2CC2)C(C2CC2)C1C1CC1 | 4000 | 6 C–C | C9H13, C3H5, C2H4 and C2H2 |
| SPOOC1CC12CC2OOPS | 1000 | 2 C–C and 2 O–O | C5H6O2 and 2 PH2SO |
| ONc1cc2ccc3c(NO)ccc4ccc(c1NO)c2c43 | 2500 | N–O | C16H12N3O2 and HO |
| PCNN(NCP)NCP | 1800 | C–P and N–N | C2H10N3P2, CH3N and H2P |
| CC(C)(SC(=O)N[SiH3])c1cc2ccc3ccc(C(C)(C)SC(=O)N[SiH3])c4ccc(c1)c2c34 | 2500 | 2 C–S, N–H and N–Si | C23H25NOS2Si and CH3NOSi |
| FC(F)(F)C1COC(c2ccc(C34CC5CC(CC(C5)C3)C4)cc2)COCCO1 | 3200 | C–C and C–O | C22H27F3O2 and CH2O |
| C=CC12CC(SN=N[SiH2][Si](N=NSC34CC(C=C)(C3)C4)(N=NSC34CC(C=C)(C3)C4)N=NSC34CC(C=C)(C3)C4)(C1)C2 | 1800 | 2 C–C, 2 N–S and 2 N–Si | C14H20N4S2Si2, 2 C7H9S and 2 N2 |
| O=C(O)C#C/N=N/C(=O)c1cc(F)sc1C(F)(F)NN[SiH3] | 3200 | C~S, C–C and 2 C–N | C5H6F3N2SSi, C3HO2, N2 (nitrogen) and CO |
| C1CCC(ONOC2CCCCC2)CC1 | 2500 | C–C and N–O | C6H12NO and C6H11O |
| [N-]=[N+]=NSc1c(NN[SiH3])cc2ccc3ccc(SSC(=O)O)c4ccc1c2c34 | 3200 | N=N | C17H13N3O2S3Si and N2 |